## Reaction thermochemistry, calculated (gas phase, 298.15 K, from a machine-learned potential, ±0.6 kcal/mol)

reaction	type	ΔH (kcal/mol)	ΔG (kcal/mol)
OCCC1CCCC(C(F)(F)F)C1 = O=CCC1CCCC(C(F)(F)F)C1 + hydrogen, [H][H]	loss of hydrogen from the alcohol	16.3	7.6
OCCC1CCCC(C(F)(F)F)C1 + chlorine, ClCl = OCC(Cl)C1CCCC(C(F)(F)F)C1 + hydrogen chloride, Cl	chlorination of a saturated carbon	-31.7	-30.6
OCCC1CCCC(C(F)(F)F)C1 = C=CC1CCCC(C(F)(F)F)C1 + water, O	loss of water	8.3	-3.0
OCCC1CCCC(C(F)(F)F)C1 + methane, C = CC1CCCC(C(F)(F)F)C1 + ethanol, CCO	exchange of groups with methane	2.2	0.0
OCCC1CCCCN1 = O=CCC1CCCCN1 + hydrogen, [H][H]	loss of hydrogen from the alcohol	19.5	10.2
OCCC1CCCCN1 + chlorine, ClCl = OCCC1(Cl)CCCCN1 + hydrogen chloride, Cl	chlorination of a saturated carbon	-34.2	-34.3
OCCC1CCCCN1 + chlorine, ClCl = OCCC1CCC(Cl)CN1 + hydrogen chloride, Cl	chlorination of a saturated carbon	-31.8	-31.3
OCCC1CCCCN1 + methane, C = CC1CCCCN1 + ethanol, CCO	exchange of groups with methane	4.9	2.2
OCCC1CCCCO1 + chlorine, ClCl = OCCC1CCC(Cl)CO1 + hydrogen chloride, Cl	chlorination of a saturated carbon	-31.1	-30.7
OCCC1CCCCO1 + methane, C = CC1CCCCO1 + ethanol, CCO	exchange of groups with methane	4.6	2.1
OCCC1CCCCO1 = O=CCC1CCCCO1 + hydrogen, [H][H]	loss of hydrogen from the alcohol	18.9	9.8
OCCC1CCCCO1 + methane, C = CCC1CCCCO1 + methanol, CO	exchange of groups with methane	7.7	5.2
OCCC1CCCNC1 = C=CC1CCCNC1 + water, O	loss of water	7.7	-3.4
OCCC1CCCNC1 + methane, C = CC1CCCNC1 + ethanol, CCO	exchange of groups with methane	2.4	0.2
OCCC1CCCNC1 = O=CCC1CCCNC1 + hydrogen, [H][H]	loss of hydrogen from the alcohol	15.9	7.5
OCCC1CCCNC1 + chlorine, ClCl = OC(Cl)CC1CCCNC1 + hydrogen chloride, Cl	chlorination of a saturated carbon	-34.8	-34.0